Dumbbell cut from gold, Au34, calculated

Root-mean-square spreads of the atoms along three axes (Å): as cut 5.7 × 1.8 × 1.8, relaxed 2.8 × 2.1 × 2.0

Energy released: 12.1 eV, error not measured

---

Pretzel cut from silicon, H12Si8, heated, 1.5 ps at each temperature

temperature (K): 300, 700, 1100, 1600, 2200
bonds left from before heating: 100%, 100%, 100%, 100%, 100%
pieces: 1, 1, 1, 1, 1
outcome: bends but holds, bends but holds, bends but holds, bends but holds, bends but holds